Reaction thermochemistry (computed, isolated molecules, 298.15 K, ±0.5 to 1.1 kcal/mol)

reaction: reaction enthalpy (kcal/mol)
COCC(NC=O)C(=O)O + ClCl (chlorine) -> COCC(Cl)(NC=O)C(=O)O + Cl (hydrogen chloride): -25.0
COCC(NC=O)C(=O)O + ClCl (chlorine) -> O=CNC(COCCl)C(=O)O + Cl (hydrogen chloride): -31.9
COCC(NC=O)C(=O)O + C (methane) -> CC(NC=O)C(=O)O + COC (dimethyl ether): 5.3
COCC(NC=O)C(=O)O -> COCCNC=O + O=C=O (carbon dioxide): -6.2
COCC(NC=O)C(=O)O + OO (hydrogen peroxide) -> COCC(NC(=O)O)C(=O)O + O (water): -83.4
COCC(NC=O)C(=O)O + CN (methylamine) -> CNC(=O)C(COC)NC=O + O (water): -8.5
COCC(NC=O)C(=O)O + O (water) -> COCC(N)C(=O)O + O=CO (formic acid): 5.7
COCC(NC=O)C(=O)O + C (methane) -> CCOC + O=CNCC(=O)O: 4.9
O=C(O)C(=O)C1CC1 -> O=CC1CC1 (formylcyclopropane) + O=C=O (carbon dioxide): -5.5
O=C(O)C(=O)C1CC1 + NO (hydroxylamine) -> O=C(O)C(=NO)C1CC1 + O (water): -10.6
O=C(O)C(=O)C1CC1 + [H][H] (hydrogen) -> CC(C)C(=O)C(=O)O: -34.5
O=C(O)C(=O)C1CC1 + C (methane) -> CC1CC1 (methylcyclopropane) + O=CC(=O)O: 15.2
O=C(O)C(=O)C1CC1 + CO (methanol) -> COC(=O)C(=O)C1CC1 + O (water): -2.4
O=C(O)C(=O)C1CC1 + C (methane) -> CC(=O)C1CC1 (acetylcyclopropane) + O=CO (formic acid): 3.4
O=C(O)C(=O)C1CC1 + CN (methylamine) -> CNC(=O)C(=O)C1CC1 + O (water): -10.8
O=C(O)C(=O)C1CC1 + [H][H] (hydrogen) -> O=C(O)C(O)C1CC1: -16.3
CC(=O)NCC=CC(=O)CC=O + [H][H] (hydrogen) -> CC(=O)NCC=CC(O)CC=O: -15.5
CC(=O)NCC=CC(=O)CC=O + C#N (hydrogen cyanide) -> CC(=O)NCC=CC(=O)CC(O)C#N: -16.1
CC(=O)NCC=CC(=O)CC=O + CO (methanol) -> COC(O)CC(=O)C=CCNC(C)=O: -14.1
CC(=O)NCC=CC(=O)CC=O + [H][H] (hydrogen) -> CC(=O)NCCCC(=O)CC=O: -31.5
CC(=O)NCC=CC(=O)CC=O + ClCl (chlorine) -> O=CCC(=O)C=CCNC(=O)CCl + Cl (hydrogen chloride): -26.3
CC(=O)NCC=CC(=O)CC=O + Cl (hydrogen chloride) -> CC(=O)NCCC(Cl)C(=O)CC=O: -15.0
CC(=O)NCC=CC(=O)CC=O + O (water) -> CC(=O)O (acetic acid) + NCC=CC(=O)CC=O: 4.8
CC(=O)NCC=CC(=O)CC=O + NO (hydroxylamine) -> CC(=O)NCC=CC(=O)CC=NO + O (water): -14.2
O=C(NC1Oc2cccnc2CC1C(F)F)C1CC1 + ClCl (chlorine) -> O=C(NC1Oc2cccnc2CC1C(F)F)C1CC1Cl + Cl (hydrogen chloride): -28.1
O=C(NC1Oc2cccnc2CC1C(F)F)C1CC1 + [H][H] (hydrogen) -> CCCC(=O)NC1Oc2cccnc2CC1C(F)F: -34.7
O=C(NC1Oc2cccnc2CC1C(F)F)C1CC1 + ClCl (chlorine) -> O=C(NC1(Cl)Oc2cccnc2CC1C(F)F)C1CC1 + Cl (hydrogen chloride): -29.2
O=C(NC1Oc2cccnc2CC1C(F)F)C1CC1 + C (methane) -> CC1Cc2ncccc2OC1NC(=O)C1CC1 + FCF: 5.9
O=C(NC1Oc2cccnc2CC1C(F)F)C1CC1 + ClCl (chlorine) -> O=C(NC1Oc2c(Cl)ccnc2CC1C(F)F)C1CC1 + Cl (hydrogen chloride): -28.1
O=C(NC1Oc2cccnc2CC1C(F)F)C1CC1 + C (methane) -> CC1CC1 (methylcyclopropane) + O=CNC1Oc2cccnc2CC1C(F)F: 10.6
O=C(NC1Oc2cccnc2CC1C(F)F)C1CC1 + O[N+](=O)[O-] (nitric acid) -> O=C(NC1Oc2c([N+](=O)[O-])ccnc2CC1C(F)F)C1CC1 + O (water): -22.0
O=C(NC1Oc2cccnc2CC1C(F)F)C1CC1 + O[N+](=O)[O-] (nitric acid) -> O=C(NC1Oc2ccc([N+](=O)[O-])nc2CC1C(F)F)C1CC1 + O (water): -29.5